Distorted molecules: calculated forces (hartree/bohr, ±0.00018) and positions (bohr); atoms in the order of the SMILES, hydrogens last

# O=[N+]([O-])COC(=S)C[C@H]1CO1

Energy above the relaxed shape: 0.0065 hartree

18
forces, positions
O 0.0104 0.0025 -0.0048 -1.134 -4.073 0.061
N -0.0050 0.0021 0.0062 -3.302 -3.588 0.571
O -0.0067 0.0018 0.0000 -4.872 -5.090 1.318
C 0.0086 -0.0015 -0.0294 -4.248 -0.872 0.302
O 0.0015 -0.0057 0.0276 -2.254 0.741 -0.373
C -0.0266 -0.0146 -0.0029 -0.657 1.450 1.609
S 0.0001 0.0019 -0.0160 -1.030 0.754 4.597
C 0.0298 0.0269 0.0118 1.452 2.822 0.494
C -0.0098 -0.0106 -0.0307 3.593 1.055 -0.100
C 0.0078 -0.0001 0.0006 3.586 -0.256 -2.566
O 0.0038 0.0076 0.0035 5.236 1.828 -2.070
H 0.0054 0.0007 0.0167 -5.540 -0.912 -1.349
H -0.0078 0.0003 0.0056 -5.052 -0.380 2.096
H -0.0074 -0.0053 -0.0091 2.184 4.212 1.885
H -0.0030 0.0001 0.0005 0.937 3.780 -1.248
H 0.0057 -0.0039 0.0141 4.491 0.101 1.420
H 0.0013 -0.0048 0.0072 2.152 0.176 -3.984
H -0.0078 0.0026 -0.0011 4.615 -2.034 -2.726

# CS[C@H](C=O)/C=C/B(O)O

Energy above the relaxed shape: 0.0138 hartree

19
forces, positions
C 0.0002 0.0000 0.0000 2.734 0.901 6.046
S -0.0001 0.0000 -0.0002 0.505 -0.821 4.133
C 0.0006 -0.0003 -0.0005 0.660 1.060 1.244
C 0.0003 0.0008 0.0004 -0.492 3.563 1.963
O -0.0003 -0.0007 -0.0002 0.729 5.437 2.419
C -0.0038 -0.0007 0.0001 -0.837 -0.253 -0.753
C -0.1198 -0.0168 0.0210 0.127 -1.080 -2.941
B -0.0021 0.0004 0.0018 -1.521 -2.424 -4.968
O 0.0001 -0.0001 -0.0001 -4.042 -2.728 -4.489
O 0.0002 -0.0003 -0.0008 -0.344 -3.225 -7.120
H -0.0002 0.0001 0.0002 4.620 0.780 5.238
H 0.0000 0.0001 -0.0001 2.184 2.870 6.247
H 0.0002 -0.0001 0.0001 2.722 -0.003 7.891
H 0.0001 0.0001 0.0002 2.626 1.319 0.694
H 0.0000 -0.0001 -0.0001 -2.569 3.541 2.162
H 0.0004 0.0003 0.0004 -2.834 -0.523 -0.359
H 0.1242 0.0173 -0.0221 1.887 -0.833 -3.252
H -0.0002 -0.0001 -0.0003 -4.982 -3.580 -5.777
H 0.0002 0.0001 0.0003 -1.411 -4.037 -8.336

# COCC(=O)/C=C/[C@H](O)c1ccc(Cl)cc1

Energy above the relaxed shape: 0.3001 hartree

29
forces, positions
C -0.1244 -0.1148 -0.0754 -0.455 -4.456 5.361
O 0.0556 0.0225 0.0747 0.274 -6.527 3.470
C 0.0887 0.0481 -0.0618 -1.464 -7.474 1.798
C -0.0788 -0.0501 -0.1156 -1.918 -5.114 0.108
O 0.0774 0.0195 0.0554 -4.067 -5.182 -1.142
C 0.0879 -0.1080 0.1403 0.173 -3.458 -0.870
C -0.0785 0.1292 -0.1099 -0.073 -1.516 -2.122
C 0.0616 -0.1836 -0.0858 1.770 0.639 -2.773
O -0.0401 -0.0409 0.0269 4.202 -0.143 -1.879
C -0.0272 0.2136 0.0900 0.901 2.878 -2.172
C 0.1164 -0.3832 -0.1133 0.999 3.989 0.528
C -0.1167 0.3557 0.1772 -0.039 5.867 0.952
C -0.0033 -0.0480 -0.0399 -0.674 7.986 -0.680
Cl 0.0014 -0.0059 -0.0008 -1.638 10.856 0.453
C 0.0205 -0.0156 0.1022 -0.654 7.297 -3.276
C -0.0237 -0.0156 -0.0903 0.292 4.829 -3.745
H 0.0222 0.0151 -0.0132 -2.175 -5.357 6.392
H 0.0004 0.0370 -0.0182 -1.263 -2.926 4.441
H 0.0886 0.0162 0.0646 0.761 -4.274 6.711
H -0.0698 -0.0367 0.0284 -3.151 -7.624 2.631
H -0.0456 0.0460 0.0333 -0.310 -9.184 0.628
H -0.0532 -0.0123 -0.0173 2.259 -3.554 0.068
H 0.0346 0.0077 0.0152 -2.078 -1.310 -3.020
H -0.0192 0.0093 0.0187 2.103 0.422 -4.902
H 0.0372 0.0480 -0.0070 5.352 1.123 -2.038
H 0.0070 0.0369 0.0034 1.269 2.247 1.749
H -0.0158 -0.0169 -0.0678 0.137 6.547 3.320
H -0.0099 0.0242 -0.0422 -1.359 8.586 -4.526
H 0.0064 0.0026 0.0283 0.170 4.368 -5.858

# NC1=CCCS1(=O)=O

Energy above the relaxed shape: 0.0054 hartree

15
forces, positions
N -0.0058 -0.0445 -0.0146 -3.371 -0.120 2.945
C 0.0009 0.0092 -0.0038 -1.471 -0.412 1.157
C 0.0097 0.0321 0.0063 -0.686 -2.336 -0.309
C 0.0068 -0.0004 0.0177 1.310 -1.605 -2.258
C 0.0026 -0.0119 0.0029 2.480 0.961 -1.435
S 0.0245 -0.0277 0.0200 0.046 2.507 0.310
O -0.0278 0.0235 -0.0270 -1.473 3.881 -1.366
O -0.0008 -0.0043 -0.0006 0.977 3.731 2.548
H 0.0050 0.0127 0.0167 -2.952 1.107 4.283
H 0.0052 0.0234 -0.0048 -3.988 -1.848 3.639
H -0.0060 -0.0166 -0.0020 -1.348 -4.205 -0.066
H -0.0031 0.0024 -0.0011 2.804 -3.034 -2.336
H -0.0032 0.0004 -0.0077 0.488 -1.435 -4.112
H -0.0055 -0.0019 -0.0054 4.069 0.724 -0.117
H -0.0025 0.0036 0.0034 3.061 2.088 -3.053

# OB(O)COCOC[SiH3]

Energy above the relaxed shape: 0.2295 hartree

20
forces, positions
O -0.0237 -0.0188 0.0443 3.113 -3.014 -4.733
B -0.2005 0.2585 -0.1346 2.657 -4.370 -2.310
O 0.2121 -0.2186 0.0534 3.929 -5.868 -1.346
C 0.1806 0.0637 -0.0107 -0.145 -3.092 -0.692
O 0.0241 -0.0681 0.0414 -0.976 -0.919 -2.177
C -0.0763 0.1206 -0.0528 -2.884 -0.091 -0.750
O -0.0038 -0.0375 0.0032 -2.435 1.377 1.532
C -0.0687 -0.0427 -0.2348 -0.831 3.477 1.424
Si -0.0264 0.0215 0.1864 0.070 4.853 3.998
H 0.0216 -0.0201 0.0030 1.728 -1.758 -4.907
H -0.0481 0.0255 0.0530 5.348 -6.569 -2.650
H -0.0298 -0.0170 -0.0379 0.786 -2.372 1.226
H -0.0766 -0.0647 0.0087 -1.093 -4.674 -0.523
H 0.0038 -0.0134 0.0466 -3.713 1.316 -2.392
H 0.0166 -0.0087 0.0115 -4.513 -1.316 -0.395
H 0.0409 -0.0334 0.0472 -2.105 5.044 -0.235
H -0.0113 0.0105 0.0118 0.838 2.925 0.192
H 0.0277 0.0363 -0.0100 1.519 6.982 3.759
H 0.0354 -0.0053 -0.0249 -2.472 5.541 5.755
H 0.0024 0.0115 -0.0049 1.286 2.791 5.567

# C[Si](C)(C)O/C=C\c1ccc(C#N)cc1

Energy above the relaxed shape: 0.0878 hartree

30
forces, positions
C -0.0202 -0.0481 -0.0442 -2.789 6.286 -2.311
Si -0.0245 0.0449 0.0287 -3.739 3.132 -0.925
C -0.0189 0.0628 -0.0528 -5.523 1.036 -2.984
C 0.0513 -0.0512 -0.0079 -5.578 3.992 2.149
O 0.0576 -0.0238 0.0346 -1.254 1.550 -0.204
C -0.1033 0.0535 -0.0652 0.729 2.272 1.471
C 0.0984 -0.0616 0.0453 2.754 1.086 1.854
C 0.0976 0.0154 0.0714 3.265 -1.577 1.133
C -0.0081 0.0356 -0.0025 1.827 -3.176 -0.216
C -0.0306 -0.0951 -0.0370 2.681 -5.488 -0.756
C 0.0596 -0.0001 0.0110 4.816 -6.553 0.216
C -0.0646 0.2081 0.0378 5.662 -9.097 -0.406
N 0.0492 -0.1997 -0.0359 6.092 -11.073 -0.735
C -0.0441 0.0376 0.0018 6.544 -5.065 1.677
C -0.0369 -0.0087 -0.0377 5.744 -2.583 2.261
H 0.0247 0.0247 0.0299 -1.573 7.310 -1.194
H -0.0102 0.0098 0.0078 -1.707 5.779 -4.055
H 0.0039 0.0019 -0.0016 -4.475 7.369 -2.794
H -0.0058 0.0014 0.0120 -4.509 0.616 -4.774
H -0.0156 -0.0392 0.0198 -6.003 -0.609 -2.071
H 0.0302 -0.0279 0.0111 -7.325 2.208 -3.569
H -0.0155 -0.0034 -0.0059 -4.209 4.966 3.412
H -0.0308 0.0256 -0.0028 -7.169 5.023 1.668
H 0.0030 0.0178 -0.0006 -6.153 2.137 2.989
H -0.0055 0.0223 0.0163 0.632 4.220 1.844
H -0.0305 -0.0214 -0.0324 4.220 2.058 3.205
H -0.0274 0.0005 -0.0147 0.169 -2.376 -0.920
H 0.0161 0.0295 0.0167 1.497 -6.895 -1.919
H 0.0073 -0.0109 0.0005 8.304 -5.692 2.426
H -0.0064 -0.0003 -0.0035 6.962 -1.369 3.391

# COC(=O)[C@H]1C[C@@H]1/C=C\CN

Energy above the relaxed shape: 0.0165 hartree

24
forces, positions
C 0.0238 -0.0471 0.0003 -6.045 5.632 -0.375
O -0.0001 0.0228 -0.0037 -3.509 4.949 0.550
C -0.0373 -0.0137 -0.0118 -3.125 2.548 1.146
O 0.0097 0.0050 0.0043 -4.773 0.952 0.893
C 0.0131 0.0093 -0.0041 -0.582 2.033 2.024
C -0.0189 -0.0264 0.0214 -0.230 0.004 3.905
C 0.0420 0.0103 0.0057 0.491 -0.523 1.242
C -0.0295 0.0001 -0.0164 3.290 -0.603 0.697
C 0.0546 0.0045 0.0267 4.348 -1.811 -1.264
C -0.0413 -0.0214 -0.0309 3.199 -3.544 -3.045
N 0.0242 0.0406 0.0093 4.260 -6.127 -2.971
H -0.0087 0.0030 -0.0020 -7.320 5.111 1.132
H -0.0031 0.0182 0.0136 -6.377 4.409 -2.069
H -0.0020 0.0126 -0.0057 -5.933 7.607 -0.708
H 0.0022 -0.0003 -0.0010 0.665 3.642 2.073
H 0.0111 0.0095 -0.0046 -1.958 -0.957 4.577
H -0.0018 0.0019 -0.0070 1.236 0.177 5.337
H -0.0138 -0.0073 -0.0035 -0.658 -1.667 0.073
H 0.0077 0.0027 0.0059 4.414 0.593 1.878
H -0.0302 0.0028 -0.0010 6.501 -1.774 -1.355
H 0.0050 -0.0022 0.0092 3.409 -2.854 -5.011
H 0.0134 0.0020 0.0015 1.096 -3.593 -2.798
H -0.0040 -0.0074 0.0232 3.934 -6.941 -1.330
H -0.0162 -0.0194 -0.0293 3.494 -7.191 -4.253

# O=C(O)N(CO)c1ccc(F)cc1

Energy above the relaxed shape: 0.1570 hartree

21
forces, positions
O 0.0209 0.0121 0.0256 -4.315 -3.310 -3.353
C -0.0396 0.0068 0.0465 -3.324 -2.168 -1.589
O 0.0725 0.0453 -0.0448 -4.470 -2.099 0.903
N -0.0441 -0.0380 -0.0258 -1.247 -0.642 -1.701
C 0.1586 0.0993 0.1175 -0.433 -0.763 -4.393
O -0.0121 -0.0588 -0.0223 0.977 -2.745 -4.989
C 0.0231 0.0190 0.0098 0.059 0.382 0.397
C -0.0099 -0.0332 -0.0554 2.694 -0.065 0.604
C -0.2181 -0.0020 -0.0683 4.200 1.017 2.505
C -0.0018 0.0514 0.0358 3.024 2.267 4.276
F 0.0159 -0.0016 0.0139 4.229 3.324 6.206
C -0.1357 0.0505 0.0531 0.642 3.013 3.950
C 0.0072 -0.0291 -0.0332 -1.044 2.118 2.153
H -0.0508 -0.0521 -0.0020 -5.620 -3.360 0.881
H -0.0487 -0.0508 -0.0235 1.265 1.132 -4.096
H -0.0808 0.0245 -0.0656 -1.739 -0.140 -5.515
H 0.0185 0.0128 0.0041 -0.231 -4.123 -5.383
H -0.0100 0.0366 0.0487 3.457 -1.429 -1.068
H 0.2583 -0.0629 0.0123 5.794 0.595 2.579
H 0.0487 -0.0300 -0.0347 -0.570 4.284 5.474
H 0.0277 0.0002 0.0082 -3.110 2.555 1.978